Computed reaction enthalpies from bond strengths (isolated molecules, 298.15 K, bond dissociation enthalpies in kJ/mol, ±2 kJ/mol)

CC(=O)c1cccc(C(=O)CC(=O)O)c1 + ammonia (N) -> hydroxylamine (NO) + CC(=O)c1cccc(C(=O)CC=O)c1: ΔH 262.1 kJ/mol
  broken: O-C in CC(=O)c1cccc(C(=O)CC(=O)O)c1 455.9, N-H in ammonia (N) 448.6
  formed: O-N in hydroxylamine (NO) 265.9, C-H in CC(=O)c1cccc(C(=O)CC=O)c1 376.5

CC(=O)NC1CCCCC1C + bromine (BrBr) -> bromomethane (CBr) + CC(=O)NC1CCCCC1Br: ΔH -33.0 kJ/mol
  broken: C-C in CC(=O)NC1CCCCC1C 374.2, Br-Br in bromine (BrBr) 192.5
  formed: C-Br in bromomethane (CBr) 293.5, C-Br in CC(=O)NC1CCCCC1Br 306.2

N#CC(O)Cc1ccccc1 + chloromethane (CCl) -> methane (C) + N#CC(O)Cc1ccc(Cl)cc1: ΔH -20.5 kJ/mol
  broken: H-C in N#CC(O)Cc1ccccc1 473.1, C-Cl in chloromethane (CCl) 349.7
  formed: H-C in methane (C) 438.0, C-Cl in N#CC(O)Cc1ccc(Cl)cc1 405.3